Bond dissociation enthalpy by substituent (calculated, isolated molecules, 298.15 K, machine-learned potential, ±0.5 kcal/mol)

substituent	molecule	product	bond dissociation enthalpy (kcal/mol)
acetoxy	CC(=O)OC1CN(C(C)C)CCO1	CC(=O)OC1[CH]N(C(C)C)CCO1 + [H]	90.3
dimethylamino	CC(C)N1CCOC(N(C)C)C1	CC(C)N1[CH]C(N(C)C)OCC1 + [H]	90.6
mercapto	CC(C)N1CCOC(S)C1	CC(C)N1[CH]C(S)OCC1 + [H]	90.7
amino	CC(C)N1CCOC(N)C1	CC(C)N1[CH]C(N)OCC1 + [H]	91.6
acetyl	CC(=O)C1CN(C(C)C)CCO1	CC(=O)C1[CH]N(C(C)C)CCO1 + [H]	91.6
carbamoyl	CC(C)N1CCOC(C(N)=O)C1	CC(C)N1[CH]C(C(N)=O)OCC1 + [H]	91.9
ethyl	CCC1CN(C(C)C)CCO1	CCC1[CH]N(C(C)C)CCO1 + [H]	91.9
carboxy	CC(C)N1CCOC(C(=O)O)C1	CC(C)N1[CH]C(C(=O)O)OCC1 + [H]	92.0
vinyl	C=CC1CN(C(C)C)CCO1	C=CC1[CH]N(C(C)C)CCO1 + [H]	92.3
phenyl	CC(C)N1CCOC(c2ccccc2)C1	CC(C)N1[CH]C(c2ccccc2)OCC1 + [H]	92.3
ethynyl	C#CC1CN(C(C)C)CCO1	C#CC1[CH]N(C(C)C)CCO1 + [H]	92.8
hydroxy	CC(C)N1CCOC(O)C1	CC(C)N1[CH]C(O)OCC1 + [H]	92.9